**Electron affinities of radicals, calculated (isolated molecules, 298.15 K, from a machine-learned potential, ±2 kJ/mol)**

radical: anion | electron affinity (kJ/mol)
CC(C)COC(=O)[C](N)CN: CC(C)COC(=O)[C-](N)CN | 111
CC(C)COC(=O)C(N)C[NH]: CC(C)COC(=O)C(N)C[NH-] | 125
CC(C)COC(=O)C([NH])CN: CC(C)COC(=O)C([NH-])CN | 144
[CH2]C(=O)c1ccc(C2CC2)cc1Br: [CH2-]C(=O)c1ccc(C2CC2)cc1Br | 203
C#Cc1cscc1OC([CH2])=O: C#Cc1cscc1OC([CH2-])=O | 218
[CH2]C(=O)C=CC=CC(=O)O: [CH2-]C(=O)C=CC=CC(=O)O | 238
[C]#Cc1cscc1OC(C)=O: [C-]#Cc1cscc1OC(C)=O | 324
[NH]S(=O)(=O)C1(N)CCCCCC1: [NH-]S(=O)(=O)C1(N)CCCCCC1 | 325
CC(=O)C=CC=CC([O])=O: CC(=O)C=CC=CC(=O)[O-] | 375